## Deprotonation enthalpies, computed (gas phase, 298.15 K, machine-learned potential, ±0.6 kcal/mol)

### CCc1ccc2nc(-c3ccccc3)[nH]c2c1

| ion formed | atom | deprotonation enthalpy (kcal/mol) |
| --- | --- | --- |
| CCc1ccc2nc(-c3ccccc3)[n-]c2c1 | N | 335.9 |

### CC(=O)OC1CC(=O)N(CO)C1

| ion formed | atom | deprotonation enthalpy (kcal/mol) |
| --- | --- | --- |
| CC(=O)OC1[CH-]C(=O)N(CO)C1 | C | 355.2 |
| CC(=O)OC1CC(=O)N(C[O-])C1 | O | 358.2 |
| [CH2-]C(=O)OC1CC(=O)N(CO)C1 | C | 361.5 |

### CC(=O)Oc1ccc(C(=O)O)nc1

| ion formed | atom | deprotonation enthalpy (kcal/mol) |
| --- | --- | --- |
| CC(=O)Oc1ccc(C(=O)[O-])nc1 | O | 342.5 |
| [CH2-]C(=O)Oc1ccc(C(=O)O)nc1 | C | 347.3 |